Conformers (computed, gas phase, atoms numbered as in the SMILES, hydrogens last, ±0.4 kJ/mol):

O=C(N[C@@H]1C[C@@H]2NCCCN[C@H]3CCC[C@@]32N1)N1CCCC1:

conformer,shape,relative energy (kJ/mol)
1,O1-C2-N3-C4 13°; C2-N3-C4-C5 -77°; O1-C2-N18-C19 168°,0.00
2,O1-C2-N3-C4 -13°; C2-N3-C4-C5 -174°; O1-C2-N18-C19 -2°,6.25
3,O1-C2-N3-C4 -10°; C2-N3-C4-C5 -112°; O1-C2-N18-C19 0°,15.81
4,O1-C2-N3-C4 137°; C2-N3-C4-C5 -34°; O1-C2-N18-C19 2°,18.41

Br[C@@H](CCCc1ccccc1)[C@@H]1CO1:

conformer,shape,relative energy (kJ/mol)
1,Br1-C2-C3-C4 -67°; C2-C3-C4-C5 -87°; C3-C4-C5-C6 58°; C4-C5-C6-C7 70°; Br1-C2-C12-C13 143°,0.00
2,Br1-C2-C3-C4 -66°; C2-C3-C4-C5 -180°; C3-C4-C5-C6 60°; C4-C5-C6-C7 71°; Br1-C2-C12-C13 146°,0.13
3,Br1-C2-C3-C4 -70°; C2-C3-C4-C5 -179°; C3-C4-C5-C6 63°; C4-C5-C6-C7 73°; Br1-C2-C12-C13 -101°,0.22
4,Br1-C2-C3-C4 -71°; C2-C3-C4-C5 -178°; C3-C4-C5-C6 -180°; C4-C5-C6-C7 88°; Br1-C2-C12-C13 -100°,0.87
5,Br1-C2-C3-C4 -174°; C2-C3-C4-C5 176°; C3-C4-C5-C6 -180°; C4-C5-C6-C7 -93°; Br1-C2-C12-C13 143°,2.65

Br[C@@H](CCCc1ccccc1)[C@H]1CO1:

conformer,shape,relative energy (kJ/mol)
1,Br1-C2-C3-C4 -66°; C2-C3-C4-C5 -64°; C3-C4-C5-C6 -62°; C4-C5-C6-C7 99°; Br1-C2-C12-C13 90°,0.00
2,Br1-C2-C3-C4 178°; C2-C3-C4-C5 62°; C3-C4-C5-C6 -179°; C4-C5-C6-C7 80°; Br1-C2-C12-C13 86°,0.50
3,Br1-C2-C3-C4 179°; C2-C3-C4-C5 62°; C3-C4-C5-C6 57°; C4-C5-C6-C7 68°; Br1-C2-C12-C13 85°,0.69
4,Br1-C2-C3-C4 -176°; C2-C3-C4-C5 179°; C3-C4-C5-C6 64°; C4-C5-C6-C7 73°; Br1-C2-C12-C13 86°,1.05
5,Br1-C2-C3-C4 -65°; C2-C3-C4-C5 -175°; C3-C4-C5-C6 -179°; C4-C5-C6-C7 -80°; Br1-C2-C12-C13 93°,1.44

Nc1ccc(C[C@@H](CC=O)CC(=O)O)cc1:

conformer,shape,relative energy (kJ/mol)
1,H17-N1-C2-C3 157°; C4-C5-C6-C7 -70°; C5-C6-C7-C8 -178°; C6-C7-C8-C9 -166°; C7-C8-C9-O10 3°,0.00
2,H17-N1-C2-C3 27°; C4-C5-C6-C7 68°; C5-C6-C7-C8 65°; C6-C7-C8-C9 -168°; C7-C8-C9-O10 2°,0.66
3,H17-N1-C2-C3 157°; C4-C5-C6-C7 -73°; C5-C6-C7-C8 175°; C6-C7-C8-C9 -74°; C7-C8-C9-O10 -7°,1.51
4,H17-N1-C2-C3 27°; C4-C5-C6-C7 94°; C5-C6-C7-C8 -54°; C6-C7-C8-C9 -65°; C7-C8-C9-O10 -4°,2.63
5,H17-N1-C2-C3 -155°; C4-C5-C6-C7 103°; C5-C6-C7-C8 173°; C6-C7-C8-C9 -171°; C7-C8-C9-O10 11°,3.12

c1cc(NCC2CCCCC2)cnn1:

conformer,shape,relative energy (kJ/mol)
1,C2-C3-N4-C5 15°; C3-N4-C5-C6 69°; N4-C5-C6-C7 61°; C5 on C6 equatorial,0.00
2,C2-C3-N4-C5 15°; C3-N4-C5-C6 180°; N4-C5-C6-C7 65°; C5 on C6 equatorial,1.82
3,C2-C3-N4-C5 14°; C3-N4-C5-C6 180°; N4-C5-C6-C7 -65°; C5 on C6 equatorial,4.68
4,C2-C3-N4-C5 165°; C3-N4-C5-C6 -179°; N4-C5-C6-C7 171°; C5 on C6 equatorial,4.87

OB(O)C[P@@H]CF:

conformer,shape,relative energy (kJ/mol)
1,H8-O1-B2-O3 0°; O1-B2-O3-H9 -178°; O1-B2-C4-P5 136°; B2-C4-P5-C6 82°; C4-P5-C6-F7 -80°,0.00
2,H8-O1-B2-O3 180°; O1-B2-O3-H9 0°; O1-B2-C4-P5 78°; B2-C4-P5-C6 -156°; C4-P5-C6-F7 49°,0.88
3,H8-O1-B2-O3 6°; O1-B2-O3-H9 -6°; O1-B2-C4-P5 109°; B2-C4-P5-C6 -45°; C4-P5-C6-F7 55°,9.07
4,H8-O1-B2-O3 3°; O1-B2-O3-H9 -5°; O1-B2-C4-P5 76°; B2-C4-P5-C6 57°; C4-P5-C6-F7 -84°,17.61